# Enthalpies of homolysis (computed, gas phase, 298.15 K, ±0.5 kcal/mol)

## C=CCC(CN)CCC

bond: radicals formed | enthalpy of homolysis (kcal/mol)
- C-C: [CH2]C=C + CCC[CH]CN | 72.9
- C-C: C=CC[CH]CCC + [CH2]N | 80.3
- C-N: [CH2]C(CC=C)CCC + [NH2] | 85.0
- C-H: C=C[CH]C(CN)CCC + [H] | 85.1
- C-C: C=CC[CH]CN + [CH2]CC | 87.3
- C-C: [CH2]C(CN)CC=C + [CH2]C | 87.3
- C-C: [CH2]CC(CN)CC=C + [CH3] | 88.8
- C-H: C=CCC([CH]N)CCC + [H] | 91.7
- C-H: C=CC[C](CN)CCC + [H] | 96.8
- C-H: C=CCC(CN)C[CH]C + [H] | 98.1
- C-H: C=CCC([CH]CC)CN + [H] | 98.4
- N-H: C=CCC(C[NH])CCC + [H] | 98.9
- C-C: [CH]=C + [CH2]C(CN)CCC | 99.6
- C-H: [CH2]CCC(CN)CC=C + [H] | 101.0
- C-H: C=[C]CC(CN)CCC + [H] | 107.3
- C-H: [CH]=CCC(CN)CCC + [H] | 110.8

## C=CCC(CN)COC(C)=O

- C-C: [CH2]C=C + CC(=O)OC[CH]CN | 76.4
- C-C: C=CC[CH]COC(C)=O + [CH2]N | 83.6
- C-H: C=C[CH]C(CN)COC(C)=O + [H] | 85.5
- C-N: [CH2]C(CC=C)COC(C)=O + [NH2] | 87.6
- C-C: C=CC[CH]CN + [CH2]OC(C)=O | 90.4
- C-O: [CH2]C(CN)CC=C + CC([O])=O | 90.6
- C-H: C=CCC([CH]N)COC(C)=O + [H] | 92.4
- C-C: C=CCC(CN)CO[C]=O + [CH3] | 94.5
- C-H: C=CCC([CH]OC(C)=O)CN + [H] | 99.4
- C-H: C=CC[C](CN)COC(C)=O + [H] | 99.5
- C-H: [CH2]C(=O)OCC(CN)CC=C + [H] | 100.3
- N-H: C=CCC(C[NH])COC(C)=O + [H] | 100.6
- C-C: [CH]=C + [CH2]C(CN)COC(C)=O | 100.8
- C-O: C=CCC(CN)C[O] + C[C]=O | 101.1
- C-H: C=[C]CC(CN)COC(C)=O + [H] | 107.6
- C-H: [CH]=CCC(CN)COC(C)=O + [H] | 111.5